Electron affinities of radicals, computed (isolated molecules, 298.15 K, ±1.9 kJ/mol):

radical: anion; electron affinity (kJ/mol)
[NH]c1cnccc1N: [NH-]c1cnccc1N; 161.6
[NH]c1ccncc1N: [NH-]c1ccncc1N; 191.7
[NH]c1ccncc1F: [NH-]c1ccncc1F; 235.4